Bond lengths and angles of CC[C@H]1Cc2c(P(C)C)ccc(C(C)C)c2O[C@](C)(CCO)C1 (computed, isolated molecules, atoms numbered as in the SMILES, hydrogens last):

bond: length (Å)
C1-C2: 1.522
C2-C3: 1.530
C3-C4: 1.542
C4-C5: 1.506
C5:C6: 1.402
C6-P7: 1.835
P7-C8: 1.834
P7-C9: 1.843
C6:C10: 1.399
C10:C11: 1.386
C11:C12: 1.396
C12-C13: 1.511
C13-C14: 1.529
C13-C15: 1.527
C12:C16: 1.395
C16-O17: 1.380
O17-C18: 1.461
C18-C19: 1.523
C18-C20: 1.528
C20-C21: 1.523
C21-O22: 1.415
C18-C23: 1.527
C23-C3: 1.529
C16:C5: 1.403
C1-H24: 1.089
C1-H25: 1.089
C1-H26: 1.091
C2-H27: 1.093
C2-H28: 1.094
C3-H29: 1.094
C4-H30: 1.089
C4-H31: 1.091
C8-H32: 1.090
C8-H33: 1.089
C8-H34: 1.090
C9-H35: 1.090
C9-H36: 1.089
C9-H37: 1.090
C10-H38: 1.080
C11-H39: 1.082
C13-H40: 1.088
C14-H41: 1.089
C14-H42: 1.091
C14-H43: 1.090
C15-H44: 1.090
C15-H45: 1.090
C15-H46: 1.090
C19-H47: 1.090
C19-H48: 1.088
C19-H49: 1.090
C20-H50: 1.091
C20-H51: 1.093
C21-H52: 1.089
C21-H53: 1.095
O22-H54: 0.963
C23-H55: 1.093
C23-H56: 1.094

angle: value (degrees)
C1-C2-C3: 114.0
C2-C3-C4: 112.0
C2-C3-C23: 108.6
C4-C3-C23: 111.9
C3-C4-C5: 112.5
C4-C5-C6: 124.2
C4-C5-C16: 116.5
C6-C5-C16: 119.2
C5-C6-P7: 119.1
C5-C6-C10: 118.4
P7-C6-C10: 122.5
C6-P7-C8: 102.2
C6-P7-C9: 99.2
C8-P7-C9: 98.3